## Conformers, computed (isolated molecules, atoms numbered as in the SMILES, hydrogens last, ±0.004 eV)

### NC(=O)/C(CCCO)=N/O

{"conformer": "1", "shape": "H11-N1-C2-O3 4°; N1-C2-C4-C5 -172°; C2-C4-C5-C6 -97°; C4-C5-C6-C7 62°; C5-C6-C7-O8 59°; hydrogen bond O8-H···O3 1.95 Å", "relative_energy_ev": 0.000}
{"conformer": "2", "shape": "H11-N1-C2-O3 173°; N1-C2-C4-C5 -166°; C2-C4-C5-C6 -103°; C4-C5-C6-C7 81°; C5-C6-C7-O8 -64°; hydrogen bond O8-H···O3 1.94 Å", "relative_energy_ev": 0.073}
{"conformer": "3", "shape": "H11-N1-C2-O3 -3°; N1-C2-C4-C5 176°; C2-C4-C5-C6 -95°; C4-C5-C6-C7 64°; C5-C6-C7-O8 -73°", "relative_energy_ev": 0.143}
{"conformer": "4", "shape": "H11-N1-C2-O3 4°; N1-C2-C4-C5 -177°; C2-C4-C5-C6 -83°; C4-C5-C6-C7 176°; C5-C6-C7-O8 -59°", "relative_energy_ev": 0.169}
{"conformer": "5", "shape": "H11-N1-C2-O3 -175°; N1-C2-C4-C5 177°; C2-C4-C5-C6 90°; C4-C5-C6-C7 179°; C5-C6-C7-O8 -60°", "relative_energy_ev": 0.175}

### NC(=O)/C(CCCO)=N\O

{"conformer": "1", "shape": "H11-N1-C2-O3 0°; N1-C2-C4-C5 -177°; C2-C4-C5-C6 -93°; C4-C5-C6-C7 62°; C5-C6-C7-O8 61°; hydrogen bond N1-H···O10 1.89 Å; hydrogen bond O8-H···O3 1.93 Å", "relative_energy_ev": 0.000}
{"conformer": "2", "shape": "H11-N1-C2-O3 167°; N1-C2-C4-C5 -150°; C2-C4-C5-C6 -106°; C4-C5-C6-C7 78°; C5-C6-C7-O8 -66°; hydrogen bond N1-H···O10 1.97 Å; hydrogen bond O8-H···O3 1.91 Å", "relative_energy_ev": 0.078}
{"conformer": "3", "shape": "H11-N1-C2-O3 0°; N1-C2-C4-C5 -180°; C2-C4-C5-C6 -69°; C4-C5-C6-C7 141°; C5-C6-C7-O8 -59°; hydrogen bond N1-H···O10 1.90 Å; hydrogen bond O8-H···O3 2.02 Å", "relative_energy_ev": 0.084}
{"conformer": "4", "shape": "H11-N1-C2-O3 2°; N1-C2-C4-C5 175°; C2-C4-C5-C6 -65°; C4-C5-C6-C7 -46°; C5-C6-C7-O8 71°; hydrogen bond N1-H···O10 1.91 Å", "relative_energy_ev": 0.116}

### NC(=O)/C(CCc1ccccc1)=N\O

{"conformer": "1", "shape": "H15-N1-C2-O3 -7°; N1-C2-C4-C5 158°; C2-C4-C5-C6 -65°; C4-C5-C6-C7 -57°; C5-C6-C7-C8 -75°; hydrogen bond N1-H···O14 1.94 Å", "relative_energy_ev": 0.000}
{"conformer": "2", "shape": "H15-N1-C2-O3 4°; N1-C2-C4-C5 -164°; C2-C4-C5-C6 72°; C4-C5-C6-C7 -176°; C5-C6-C7-C8 -98°; hydrogen bond N1-H···O14 1.93 Å", "relative_energy_ev": 0.012}

### NC(=O)/C(Cc1ccc(Cl)cc1)=N/O

{"conformer": "1", "shape": "H15-N1-C2-O3 2°; N1-C2-C4-C5 179°; C2-C4-C5-C6 -89°; C4-C5-C6-C7 -96°; C4-N13-O14-H23 179°", "relative_energy_ev": 0.000}
{"conformer": "2", "shape": "H15-N1-C2-O3 -178°; N1-C2-C4-C5 175°; C2-C4-C5-C6 -86°; C4-C5-C6-C7 -90°; C4-N13-O14-H23 179°", "relative_energy_ev": 0.001}

### NC(=O)/C(Cc1ccc(F)cc1)=N\O

{"conformer": "1", "shape": "H15-N1-C2-O3 -5°; N1-C2-C4-C5 153°; C2-C4-C5-C6 -71°; C4-C5-C6-C7 -82°; C4-N13-O14-H23 -179°; hydrogen bond N1-H···O14 1.98 Å", "relative_energy_ev": 0.000}
{"conformer": "2", "shape": "H15-N1-C2-O3 -5°; N1-C2-C4-C5 157°; C2-C4-C5-C6 -74°; C4-C5-C6-C7 -83°; C4-N13-O14-H23 -180°; hydrogen bond N1-H···O14 1.95 Å", "relative_energy_ev": 0.000}
{"conformer": "3", "shape": "H15-N1-C2-O3 179°; N1-C2-C4-C5 -179°; C2-C4-C5-C6 -179°; C4-C5-C6-C7 86°; C4-N13-O14-H23 180°; hydrogen bond N1-H···O14 1.91 Å", "relative_energy_ev": 0.090}

### NC(=O)/C(Cc1cccs1)=N/O

{"conformer": "1", "shape": "H13-N1-C2-O3 -3°; N1-C2-C4-C5 174°; C2-C4-C5-C6 -86°; C4-C5-C6-C7 92°; C4-N11-O12-H20 -180°", "relative_energy_ev": 0.000}
{"conformer": "2", "shape": "H13-N1-C2-O3 178°; N1-C2-C4-C5 178°; C2-C4-C5-C6 -90°; C4-C5-C6-C7 -100°; C4-N11-O12-H20 179°", "relative_energy_ev": 0.018}